# Calculated conformers (gas phase, atoms numbered as in the SMILES, hydrogens last, machine-learned potential, ±0.4 kJ/mol)

## C=C(C)C/N=C(\COC(C)=O)OC

conformer  shape                                                                                       relative energy (kJ/mol)
1          C1-C2-C4-N5 3°; C2-C4-N5-C6 -99°; N5-C6-C7-O8 80°; C6-C7-O8-C9 -115°; C7-O8-C9-C10 176°     0.00
2          C1-C2-C4-N5 -9°; C2-C4-N5-C6 88°; N5-C6-C7-O8 -170°; C6-C7-O8-C9 70°; C7-O8-C9-C10 -175°    3.64
3          C1-C2-C4-N5 -125°; C2-C4-N5-C6 80°; N5-C6-C7-O8 158°; C6-C7-O8-C9 -67°; C7-O8-C9-C10 176°   4.35
4          C1-C2-C4-N5 -139°; C2-C4-N5-C6 79°; N5-C6-C7-O8 -159°; C6-C7-O8-C9 66°; C7-O8-C9-C10 -176°  5.33
5          C1-C2-C4-N5 124°; C2-C4-N5-C6 179°; N5-C6-C7-O8 167°; C6-C7-O8-C9 -71°; C7-O8-C9-C10 175°   6.73

## Fc1csnc1OC(F)(F)F

conformer  shape                                relative energy (kJ/mol)
1          N5-C6-O7-C8 -1°; C6-O7-C8-F9 -180°   0.00
2          N5-C6-O7-C8 180°; C6-O7-C8-F9 -180°  13.02

## CP(C)[C@@H]1C[C@@](O)(S(=O)(=O)c2cscn2)c2ccncc21

conformer  shape                                                                                                       relative energy (kJ/mol)
1          C1-P2-C4-C5 53°; C5-C6-O7-H31 166°; C5-C6-S8-O9 60°; C6-S8-C11-C12 -127°; hydrogen bond O7-H···N15 2.08 Å   0.00
2          C1-P2-C4-C5 -61°; C5-C6-O7-H31 80°; C5-C6-S8-O9 -83°; C6-S8-C11-C12 -106°; hydrogen bond O7-H···O9 2.22 Å   0.78
3          C1-P2-C4-C5 54°; C5-C6-O7-H31 74°; C5-C6-S8-O9 42°; C6-S8-C11-C12 93°; hydrogen bond O7-H···O10 2.17 Å      2.37
4          C1-P2-C4-C5 -62°; C5-C6-O7-H31 73°; C5-C6-S8-O9 -177°; C6-S8-C11-C12 134°; hydrogen bond O7-H···N15 2.01 Å  5.13
5          C1-P2-C4-C5 -174°; C5-C6-O7-H31 72°; C5-C6-S8-O9 48°; C6-S8-C11-C12 135°; hydrogen bond O7-H···N15 2.00 Å   6.73

## CP(C)[C@@H]1C[C@](O)(S(=O)(=O)c2cscn2)c2ccncc21

conformer  shape                                                                      relative energy (kJ/mol)
1          C1-P2-C4-C5 55°; C5-C6-O7-H31 174°; C5-C6-S8-O9 -57°; C6-S8-C11-C12 108°   0.00
2          C1-P2-C4-C5 55°; C5-C6-O7-H31 179°; C5-C6-S8-O9 173°; C6-S8-C11-C12 -115°  2.64